Enthalpies of isomers, computed (gas phase, 298.15 K)

**C14H18 (±0.6 kcal/mol)**

isomer,ΔH relative to the lowest isomer listed (kcal/mol)
Cc1ccc([C@H]2CCC=C[C@@H]2C)cc1,0.0
C[C@H]1CCC=C[C@@H]1Cc1ccccc1,2.7
CC[C@H]1C=CCC[C@@H]1c1ccccc1,3.0
CC(C)[C@H]1[C@@H]2[C@@H](Cc3ccccc3)[C@H]12,44.4
CC(C)(C)C1=C[C@H]1Cc1ccccc1,47.4

**C5H7N3OS (±0.2 kcal/mol)**

isomer,ΔH relative to the lowest isomer listed (kcal/mol)
CN[C@H]1S[C@@]1(C#N)C(N)=O,0.0
CN[C@H]1S[C@]1(C#N)C(N)=O,0.4

**C6H6O2S (±0.19 kcal/mol)**

isomer,ΔH relative to the lowest isomer listed (kcal/mol)
C#C[C@H](O)/C=C/C(=O)S,0.0
C#C[C@H](O)/C=C\C(=O)S,1.0